# Calculated enthalpies of isomers of C9H8N4O2S (isolated molecules, 298.15 K, machine-learned potential, ±1.1 kJ/mol)

isomer	ΔH relative to the lowest isomer listed (kJ/mol)
COC(=O)c1ccc(/N=C\c2ncn[nH]2)s1	23
COC(=O)c1ccc(/N=C/c2ncn[nH]2)s1	0